Computed geometry (gas phase, Å, at the energy minimum)

**C#CC/N=C\C=C/C1CCC1, C10H13N**

Rotational constants (GHz): 3.070, 0.415, 0.392

24
C#CC/N=C\C=C/C1CCC1 C10H13N
C -1.347 3.743 2.533
C -0.220 3.371 2.320
C 1.141 2.902 2.060
N 1.294 1.461 2.292
C 0.820 0.662 1.411
C 0.093 1.000 0.190
C -0.272 0.106 -0.746
C -0.009 -1.355 -0.776
C 0.639 -1.942 -2.058
C -0.280 -3.172 -1.911
C -1.209 -2.304 -1.037
H -2.337 4.071 2.729
H 1.824 3.413 2.736
H 1.429 3.175 1.041
H 0.976 -0.393 1.616
H -0.190 2.033 0.043
H -0.823 0.480 -1.604
H 0.543 -1.696 0.098
H 0.363 -1.346 -2.929
H 1.717 -2.089 -2.053
H 0.198 -3.954 -1.323
H -0.695 -3.610 -2.815
H -1.690 -2.755 -0.173
H -1.963 -1.802 -1.644

**C#CC/N=C/C=C/C=O, C7H7NO**

Rotational constants (GHz): 8.043, 0.467, 0.457

16
C#CC/N=C/C=C/C=O C7H7NO
C 2.492 0.092 3.354
C 2.368 0.266 2.169
C 2.209 0.494 0.734
N 1.153 -0.356 0.196
C 0.151 0.245 -0.312
C -0.954 -0.516 -0.874
C -2.030 0.062 -1.427
C -3.121 -0.753 -1.977
O -4.112 -0.288 -2.492
H 2.602 -0.068 4.398
H 3.137 0.229 0.228
H 2.016 1.558 0.552
H 0.077 1.337 -0.345
H -0.870 -1.595 -0.823
H -2.138 1.138 -1.491
H -2.981 -1.845 -1.890

**C#CC/N=C\C=C/C=O, C7H7NO**

Rotational constants (GHz): 4.123, 0.696, 0.627

16
C#CC/N=C\C=C/C=O C7H7NO
C 2.045 -1.293 -2.174
C 2.048 -1.076 -0.989
C 2.031 -0.784 0.445
N 1.558 0.576 0.730
C 0.311 0.827 0.605
C -0.739 -0.099 0.173
C -2.056 0.183 0.148
C -2.670 1.455 0.561
O -3.869 1.630 0.515
H 2.052 -1.484 -3.218
H 1.427 -1.533 0.964
H 3.044 -0.861 0.834
H 0.018 1.844 0.843
H -0.427 -1.078 -0.166
H -2.763 -0.562 -0.195
H -2.008 2.255 0.923

**C#CC/N=C/C=C/CC, C8H11N**

Rotational constants (GHz): 5.530, 0.499, 0.487

20
C#CC/N=C/C=C/CC C8H11N
C -2.880 -3.716 1.549
C -2.717 -2.523 1.587
C -2.534 -1.072 1.617
N -1.148 -0.714 1.344
C -0.950 -0.005 0.304
C 0.383 0.431 -0.078
C 0.589 1.175 -1.172
C 1.910 1.680 -1.659
C 3.102 1.288 -0.803
H -3.016 -4.768 1.519
H -3.228 -0.608 0.906
H -2.785 -0.708 2.614
H -1.777 0.308 -0.346
H 1.194 0.120 0.567
H -0.276 1.446 -1.772
H 1.850 2.769 -1.737
H 2.054 1.327 -2.684
H 3.208 0.205 -0.747
H 2.998 1.668 0.212
H 4.022 1.694 -1.221

**C#CC/N=C\C=C/CC, C8H11N**

Rotational constants (GHz): 3.348, 0.717, 0.650

20
C#CC/N=C\C=C/CC C8H11N
C 1.532 0.570 3.489
C 2.082 0.594 2.417
C 2.737 0.612 1.109
N 2.322 -0.506 0.253
C 1.160 -0.450 -0.280
C 0.144 0.588 -0.115
C -1.018 0.621 -0.787
C -1.512 -0.343 -1.819
C -2.737 -1.108 -1.321
H 1.055 0.543 4.436
H 3.812 0.526 1.254
H 2.550 1.574 0.625
H 0.907 -1.290 -0.919
H 0.330 1.360 0.618
H -1.704 1.428 -0.551
H -0.733 -1.042 -2.118
H -1.783 0.224 -2.713
H -3.138 -1.752 -2.102
H -2.480 -1.728 -0.464
H -3.525 -0.421 -1.012

**C#CC/N=C\C=C\CC, C8H11N**

Rotational constants (GHz): 2.441, 0.895, 0.713

20
C#CC/N=C\C=C\CC C8H11N
C 2.469 -0.573 2.172
C 1.953 0.496 1.958
C 1.325 1.787 1.677
N 1.543 2.238 0.297
C 0.909 1.628 -0.630
C -0.015 0.502 -0.518
C -0.627 0.017 -1.606
C -1.588 -1.128 -1.640
C -1.862 -1.778 -0.294
H 2.931 -1.508 2.365
H 0.257 1.724 1.907
H 1.753 2.538 2.337
H 1.077 1.995 -1.641
H -0.184 0.056 0.452
H -0.412 0.488 -2.562
H -2.524 -0.773 -2.081
H -1.205 -1.872 -2.343
H -2.285 -1.063 0.410
H -0.947 -2.177 0.143
H -2.568 -2.598 -0.404